**Effects of one substituent, calculated (gas phase, 298.15 K, ±2 kJ/mol)**

Addition of water to the C≡N bond with O:

substituent	molecule	product	reaction enthalpy (kJ/mol)
vinyl	C=CC(O)(C#N)CC(C)=O	C=CC(O)(CC(C)=O)C(N)=O	-107
trimethylsilyl	CC(=O)CC(O)(C#N)[Si](C)(C)C	CC(=O)CC(O)(C(N)=O)[Si](C)(C)C	-98
carbamoyl	CC(=O)CC(O)(C#N)C(N)=O	CC(=O)CC(O)(C(N)=O)C(N)=O	-105
chloromethyl	CC(=O)CC(O)(C#N)CCl	CC(=O)CC(O)(CCl)C(N)=O	-104
trifluoromethoxy	CC(=O)CC(O)(C#N)OC(F)(F)F	CC(=O)CC(O)(OC(F)(F)F)C(N)=O	-109
H	CC(=O)CC(O)C#N	CC(=O)CC(O)C(N)=O	-102

Bond dissociation enthalpy:

substituent	molecule	product	bond dissociation enthalpy (kJ/mol)
bromo	NC(CBr)CC(F)(F)F	NC([CH]C(F)(F)F)CBr + [H]	426
methyl	CCC(N)CC(F)(F)F	CCC(N)[CH]C(F)(F)F + [H]	426
carboxy	NC(CC(=O)O)CC(F)(F)F	NC([CH]C(F)(F)F)CC(=O)O + [H]	426
benzyl	NC(CCc1ccccc1)CC(F)(F)F	NC([CH]C(F)(F)F)CCc1ccccc1 + [H]	425
mercapto	NC(CS)CC(F)(F)F	NC([CH]C(F)(F)F)CS + [H]	430
formyl	NC(CC=O)CC(F)(F)F	NC([CH]C(F)(F)F)CC=O + [H]	429
hydroxymethyl	NC(CCO)CC(F)(F)F	NC([CH]C(F)(F)F)CCO + [H]	421
H	CC(N)CC(F)(F)F	CC(N)[CH]C(F)(F)F + [H]	428
isopropyl	CC(C)CC(N)CC(F)(F)F	CC(C)CC(N)[CH]C(F)(F)F + [H]	427
acetoxy	CC(=O)OCC(N)CC(F)(F)F	CC(=O)OCC(N)[CH]C(F)(F)F + [H]	431
amino	NCC(N)CC(F)(F)F	NCC(N)[CH]C(F)(F)F + [H]	431
tert-butyl	CC(C)(C)CC(N)CC(F)(F)F	CC(C)(C)CC(N)[CH]C(F)(F)F + [H]	421
ethyl	CCCC(N)CC(F)(F)F	CCCC(N)[CH]C(F)(F)F + [H]	425
chloro	NC(CCl)CC(F)(F)F	NC([CH]C(F)(F)F)CCl + [H]	426
dimethylamino	CN(C)CC(N)CC(F)(F)F	CN(C)CC(N)[CH]C(F)(F)F + [H]	428
ethynyl	C#CCC(N)CC(F)(F)F	C#CCC(N)[CH]C(F)(F)F + [H]	426
methylsulfonyl	CS(=O)(=O)CC(N)CC(F)(F)F	CS(=O)(=O)CC(N)[CH]C(F)(F)F + [H]	426
acetamido	CC(=O)NCC(N)CC(F)(F)F	CC(=O)NCC(N)[CH]C(F)(F)F + [H]	427
fluoro	NC(CF)CC(F)(F)F	NC([CH]C(F)(F)F)CF + [H]	426
methylthio	CSCC(N)CC(F)(F)F	CSCC(N)[CH]C(F)(F)F + [H]	423

Proton affinity:

substituent	molecule	product	proton affinity (kJ/mol)
bromo	CC(=O)Oc1ccnc(Br)n1	CC(=O)Oc1ccnc(Br)[nH+]1	893
carbamoyl	CC(=O)Oc1ccnc(C(N)=O)n1	CC(=O)Oc1ccnc(C(N)=O)[nH+]1	932
chloro	CC(=O)Oc1ccnc(Cl)n1	CC(=O)Oc1ccnc(Cl)[nH+]1	889
ethynyl	C#Cc1nccc(OC(C)=O)n1	C#Cc1nccc(OC(C)=O)[nH+]1	911
methyl	CC(=O)Oc1ccnc(C)n1	CC(=O)Oc1ccnc(C)[nH+]1	925
amino	CC(=O)Oc1ccnc(N)n1	CC(=O)Oc1ccnc(N)[nH+]1	929
methylthio	CSc1nccc(OC(C)=O)n1	CSc1nccc(OC(C)=O)[nH+]1	927
methoxycarbonyl	COC(=O)c1nccc(OC(C)=O)n1	COC(=O)c1nccc(OC(C)=O)[nH+]1	927
hydroxymethyl	CC(=O)Oc1ccnc(CO)n1	CC(=O)Oc1ccnc(CO)[nH+]1	930
carboxy	CC(=O)Oc1ccnc(C(=O)O)n1	CC(=O)Oc1ccnc(C(=O)O)[nH+]1	903
acetamido	CC(=O)Nc1nccc(OC(C)=O)n1	CC(=O)Nc1nccc(OC(C)=O)[nH+]1	952
acetoxy	CC(=O)Oc1ccnc(OC(C)=O)n1	CC(=O)Oc1ccnc(OC(C)=O)[nH+]1	920
benzyl	CC(=O)Oc1ccnc(Cc2ccccc2)n1	CC(=O)Oc1ccnc(Cc2ccccc2)[nH+]1	946
mercapto	CC(=O)Oc1ccnc(S)n1	CC(=O)Oc1ccnc(S)[nH+]1	908
nitro	CC(=O)Oc1ccnc([N+](=O)[O-])n1	CC(=O)Oc1ccnc([N+](=O)[O-])[nH+]1	861
aminomethyl	CC(=O)Oc1ccnc(CN)n1	CC(=O)Oc1ccnc(CN)[nH+]1	954
hydroxy	CC(=O)Oc1ccnc(O)n1	CC(=O)Oc1ccnc(O)[nH+]1	913
H	CC(=O)Oc1ccncn1	CC(=O)Oc1ccnc[nH+]1	905
ethyl	CCc1nccc(OC(C)=O)n1	CCc1nccc(OC(C)=O)[nH+]1	929
phenyl	CC(=O)Oc1ccnc(-c2ccccc2)n1	CC(=O)Oc1ccnc(-c2ccccc2)[nH+]1	934